# Reaction thermochemistry (calculated, gas phase, 298.15 K, from a machine-learned potential, ±3 kJ/mol)

reaction	type	reaction enthalpy (kJ/mol)	Gibbs energy of reaction (kJ/mol)
C=CC1CCCC(CC)N1 + bromine, BrBr → CCC1CCCC(C(Br)CBr)N1	addition of bromine to the C=C bond	-124.5	-74.9
CP(C)C1=CCCC1C1CC1 + chlorine, ClCl → CP(C)C1=CC(Cl)CC1C1CC1 + hydrogen chloride, Cl	chlorination of a saturated carbon	-133.5	-131.6